Enthalpies of isomers (computed, isolated molecules, 298.15 K)

C11H16O (±0.9 kJ/mol):

isomer	ΔH relative to the lowest isomer listed (kJ/mol)
C=CC[C@@H]1C=C[C@H](CCO)C=C1	0
C=CC[C@@H]1C=C[C@@H](CCO)C=C1	9

C13H24N4O (±1.2 kJ/mol):

isomer	ΔH relative to the lowest isomer listed (kJ/mol)
O=C(N[C@H]1C[C@H]2CNCN[C@@H]2C1)[C@@H]1CCCNC1	0
O=C(N[C@H]1C[C@H]2CNCN[C@H]2C1)[C@H]1CCCNC1	1
O=C(N[C@H]1C[C@H]2CNCN[C@@H]2C1)[C@H]1CCCNC1	3
O=C(N[C@H]1C[C@H]2CNCN[C@H]2C1)[C@@H]1CCCNC1	11

C10H14F3NO3 (±1.1 kJ/mol):

isomer	ΔH relative to the lowest isomer listed (kJ/mol)
O=C(O)[C@H]1CO[C@H]2[C@H](CCCN2C(F)(F)F)C1	0
O=C(O)[C@H]1CO[C@@H]2[C@H](CCCN2C(F)(F)F)C1	15
O=C(O)[C@H]1CO[C@H]2[C@@H](CCCN2C(F)(F)F)C1	16
O=C(O)[C@H]1CO[C@@H]2[C@@H](CCCN2C(F)(F)F)C1	32

C14H13FO (±3 kJ/mol):

isomer	ΔH relative to the lowest isomer listed (kJ/mol)
O[C@H](Cc1ccc(F)cc1)c1ccccc1	0
CC(=O)/C=C/C=C/C=C/c1ccc(F)cc1	113
Fc1ccc(/C=C/C=C/C=C/[C@H]2CO2)cc1	241

C4H9NO2S (±0.8 kJ/mol):

isomer	ΔH relative to the lowest isomer listed (kJ/mol)
CS(=O)(=O)[C@H]1C[C@@H]1N	0
CS(=O)(=O)[C@H]1C[C@H]1N	4

C9H11N3O (±2 kJ/mol):

isomer	ΔH relative to the lowest isomer listed (kJ/mol)
CC(=O)Nc1ccnc(C2CC2)n1	0
O/N=C/c1cncc2c1NCCC2	119
O/N=C/c1cc2c(cn1)CNCC2	162

C8H8O3 (±2 kJ/mol):

isomer	ΔH relative to the lowest isomer listed (kJ/mol)
O=C(O)c1ccc(CO)cc1	0
COC(=O)c1ccc(O)cc1	19
CC(=O)Oc1cccc(O)c1	26
CC(=O)Oc1ccc(O)cc1	28
C=Cc1ccc(CC(=O)O)o1	93
O=Cc1cccc(OCO)c1	101
O=CCOc1cccc(O)c1	128
C=Cc1ccc(OC(C)=O)o1	139
CC(=O)c1ccc([C@H]2CO2)o1	226
Cc1ccc(C(=O)OO)cc1	231
Cc1cccc(C(=O)OO)c1	233
COOc1ccc(C=O)cc1	353

C9H18N2OSi (±1 kJ/mol):

isomer	ΔH relative to the lowest isomer listed (kJ/mol)
C=C[C@H](N/C=C\C(N)=O)[Si](C)(C)C	0
C=C[C@H](N/C=C/C(N)=O)[Si](C)(C)C	20